## Conformers (calculated, gas phase, atoms numbered as in the SMILES, hydrogens last, ±0.1 kcal/mol)

### C[C@@H]([C@@H]1CC[C@H]2CC[C@H]3CCOC[C@@H]3[C@@H]2C1)[C@@H]1Cc2ccccc21

| conformer | shape | relative energy (kcal/mol) |
| --- | --- | --- |
| 1 | C1-C2-C3-C4 -25°; C1-C2-C17-C18 -68° | 0.00 |
| 2 | C1-C2-C3-C4 -154°; C1-C2-C17-C18 -57° | 0.93 |
| 3 | C1-C2-C3-C4 -164°; C1-C2-C17-C18 66° | 3.42 |
| 4 | C1-C2-C3-C4 -70°; C1-C2-C17-C18 154° | 3.72 |
| 5 | C1-C2-C3-C4 56°; C1-C2-C17-C18 167° | 4.19 |

### C[C@@H]([C@@H]1CC[C@@H]2CCCN(/C=C\c3c[nH]cn3)[C@H]2CC1)[N+](=O)[O-]

| conformer | shape | relative energy (kcal/mol) |
| --- | --- | --- |
| 1 | C1-C2-C3-C4 -67°; C9-N10-C11-C12 82°; C11-C12-C13-C14 2°; C1-C2-N21-O22 121° | 0.00 |
| 2 | C1-C2-C3-C4 68°; C9-N10-C11-C12 84°; C11-C12-C13-C14 0°; C1-C2-N21-O22 -20° | 0.12 |
| 3 | C1-C2-C3-C4 56°; C9-N10-C11-C12 122°; C11-C12-C13-C14 -2°; C1-C2-N21-O22 -18° | 1.17 |
| 4 | C1-C2-C3-C4 57°; C9-N10-C11-C12 -68°; C11-C12-C13-C14 -8°; C1-C2-N21-O22 165° | 1.22 |
| 5 | C1-C2-C3-C4 -177°; C9-N10-C11-C12 85°; C11-C12-C13-C14 1°; C1-C2-N21-O22 143° | 2.79 |

### C[C@@H]([C@@H]1CC[C@H]2CCCN(/C=C/c3c[nH]cn3)[C@H]2CC1)[N+](=O)[O-]

| conformer | shape | relative energy (kcal/mol) |
| --- | --- | --- |
| 1 | C1-C2-C3-C4 -179°; C9-N10-C11-C12 -5°; C11-C12-C13-C14 179°; C1-C2-N21-O22 136° | 0.00 |
| 2 | C1-C2-C3-C4 57°; C9-N10-C11-C12 152°; C11-C12-C13-C14 -18°; C1-C2-N21-O22 162° | 0.24 |
| 3 | C1-C2-C3-C4 177°; C9-N10-C11-C12 13°; C11-C12-C13-C14 -178°; C1-C2-N21-O22 -50° | 1.26 |
| 4 | C1-C2-C3-C4 -64°; C9-N10-C11-C12 10°; C11-C12-C13-C14 -25°; C1-C2-N21-O22 119° | 2.09 |
| 5 | C1-C2-C3-C4 -174°; C9-N10-C11-C12 171°; C11-C12-C13-C14 -179°; C1-C2-N21-O22 133° | 4.51 |

### C[C@@H]([C@@H]1CC[C@H]2CCCN(/C=C\c3c[nH]cn3)[C@H]2CC1)[N+](=O)[O-]

| conformer | shape | relative energy (kcal/mol) |
| --- | --- | --- |
| 1 | C1-C2-C3-C4 -179°; C9-N10-C11-C12 157°; C11-C12-C13-C14 62°; C1-C2-N21-O22 139° | 0.00 |
| 2 | C1-C2-C3-C4 -59°; C9-N10-C11-C12 159°; C11-C12-C13-C14 -149°; C1-C2-N21-O22 114° | 1.24 |
| 3 | C1-C2-C3-C4 -58°; C9-N10-C11-C12 -176°; C11-C12-C13-C14 -167°; C1-C2-N21-O22 112° | 1.43 |
| 4 | C1-C2-C3-C4 -61°; C9-N10-C11-C12 85°; C11-C12-C13-C14 1°; C1-C2-N21-O22 118° | 2.00 |
| 5 | C1-C2-C3-C4 -60°; C9-N10-C11-C12 87°; C11-C12-C13-C14 -1°; C1-C2-N21-O22 121° | 2.03 |

### C[C@@H]([C@@H]1CC[C@@H]2CCOC[C@H]2C1)[C@H]1C[C@H]2OCC[C@H]2CN1

| conformer | shape | relative energy (kcal/mol) |
| --- | --- | --- |
| 1 | C1-C2-C3-C4 -152°; C1-C2-C13-C14 -44° | 0.00 |
| 2 | C1-C2-C3-C4 -61°; C1-C2-C13-C14 -58° | 0.07 |
| 3 | C1-C2-C3-C4 47°; C1-C2-C13-C14 50° | 0.58 |
| 4 | C1-C2-C3-C4 -150°; C1-C2-C13-C14 48° | 2.41 |
| 5 | C1-C2-C3-C4 178°; C1-C2-C13-C14 159° | 3.77 |

### C[C@@H]([C@@H]1CC[C@H]2CCOC[C@@H]2C1)[C@@H]1C[C@@H]2OCC[C@@H]2CN1

| conformer | shape | relative energy (kcal/mol) |
| --- | --- | --- |
| 1 | C1-C2-C3-C4 68°; C1-C2-C13-C14 -175° | 0.00 |
| 2 | C1-C2-C3-C4 36°; C1-C2-C13-C14 -73° | 0.07 |
| 3 | C1-C2-C3-C4 -56°; C1-C2-C13-C14 -81° | 0.43 |
| 4 | C1-C2-C3-C4 -179°; C1-C2-C13-C14 60° | 0.44 |
| 5 | C1-C2-C3-C4 44°; C1-C2-C13-C14 62° | 1.02 |